Computed enthalpies of isomers (isolated molecules, 298.15 K):

**C11H13F3N4O5S (±0.3 kcal/mol)**

isomer,enthalpy above the lowest of these (kcal/mol)
CC(C)C(=O)Nc1nc(/C=N/OC(=O)OCN)sc1OC(F)(F)F,0.6
CC(C)C(=O)Nc1nc(/C=N\OC(=O)OCN)sc1OC(F)(F)F,0.0

**C12H12BrN3O2S3 (±0.3 kcal/mol)**

isomer,enthalpy above the lowest of these (kcal/mol)
CN[C@]1(Sc2cnsc2)c2csc(NC(C)=O)c2O[C@H]1Br,2.5
CN[C@]1(Sc2cnsc2)c2csc(NC(C)=O)c2O[C@@H]1Br,0.0

**C4H7FN2O (±0.18 kcal/mol)**

isomer,enthalpy above the lowest of these (kcal/mol)
NC[C@H]1NC(=O)[C@@H]1F,0.2
NC[C@H]1NC(=O)[C@H]1F,0.0

**C16H20F3NO2 (±0.3 kcal/mol)**

isomer,enthalpy above the lowest of these (kcal/mol)
CC(=O)N[C@]1(CCO)CCCc2ccccc2[C@H]1C(F)(F)F,1.7
CC(=O)N[C@]1(CCO)CCCc2ccccc2[C@@H]1C(F)(F)F,0.0

**C9H10F3NOS (±0.2 kcal/mol)**

isomer,enthalpy above the lowest of these (kcal/mol)
CO/C(Cc1cccs1)=N\CC(F)(F)F,3.0
CO/C(Cc1cccs1)=N/CC(F)(F)F,0.0

**C16H31NOS (±0.8 kcal/mol)**

isomer,enthalpy above the lowest of these (kcal/mol)
CC[C@H]1CCC[C@@H](SC2(NO)CCCCCC2)CC1,30.5
CSC1CCN([C@H](C)[C@@H]2CCCC[C@@]2(C)CO)CC1,0.0

**C15H25NO3S2 (±0.3 kcal/mol)**

isomer,enthalpy above the lowest of these (kcal/mol)
CCO[C@H]1C[C@H](CCC=O)O[C@]2(CSC3CC3)S[C@H]2[C@H]1N,19.9
CCO[C@H]1C[C@H](CCC=O)O[C@@]2(CSC3CC3)S[C@@H]2[C@H]1N,16.2
CCO[C@H]1C[C@H](CCC=O)O[C@]2(CSC3CC3)S[C@H]2[C@@H]1N,15.9
CCO[C@H]1C[C@H](CCC=O)O[C@@]2(CSC3CC3)S[C@H]2[C@@H]1N,0.0

**C7H12FNO (±0.2 kcal/mol)**

isomer,enthalpy above the lowest of these (kcal/mol)
C=C[C@H](CN)O/C=C\CF,0.4
C=C[C@H](CN)O/C=C/CF,0.0